## Computed enthalpies of homolysis of CC(C)CNC(=O)c1cccc(S(C)(=O)=O)c1 (gas phase, 298.15 K, from a machine-learned potential, ±3 kJ/mol)

| bond | radicals formed | enthalpy of homolysis (kJ/mol) |
| --- | --- | --- |
| C-S | CC(C)CNC(=O)c1cccc([S](=O)=O)c1 + methyl radical, [CH3] | 301.5 |
| C-C | isopropyl radical, C[CH]C + [CH2]NC(=O)c1cccc(S(C)(=O)=O)c1 | 342.9 |
| C-S | CC(C)CNC(=O)c1c[c]ccc1 + C[S](=O)=O | 347.7 |
| C-C | methyl radical, [CH3] + C[CH]CNC(=O)c1cccc(S(C)(=O)=O)c1 | 372.7 |
| C-H | CC(C)[CH]NC(=O)c1cccc(S(C)(=O)=O)c1 + hydrogen atom, [H] | 392.5 |
| C-N | [CH2]C(C)C + CS(=O)(=O)c1cccc(C([NH])=O)c1 | 403.4 |
| C-H | C[C](C)CNC(=O)c1cccc(S(C)(=O)=O)c1 + hydrogen atom, [H] | 407.3 |
| C-N | CC(C)C[NH] + CS(=O)(=O)c1cccc([C]=O)c1 | 410.2 |
| C-H | [CH2]C(C)CNC(=O)c1cccc(S(C)(=O)=O)c1 + hydrogen atom, [H] | 424.9 |
| C-C | CC(C)CN[C]=O + CS(=O)(=O)c1c[c]ccc1 | 425.4 |
| C-H | [CH2]S(=O)(=O)c1cccc(C(=O)NCC(C)C)c1 + hydrogen atom, [H] | 436.4 |
| N-H | CC(C)C[N]C(=O)c1cccc(S(C)(=O)=O)c1 + hydrogen atom, [H] | 445.1 |
| C-H | CC(C)CNC(=O)c1[c]ccc(S(C)(=O)=O)c1 + hydrogen atom, [H] | 468.2 |
| C-H | CC(C)CNC(=O)c1[c]c(S(C)(=O)=O)ccc1 + hydrogen atom, [H] | 470.7 |
| C-H | CC(C)CNC(=O)c1c[c]cc(S(C)(=O)=O)c1 + hydrogen atom, [H] | 474.0 |
| C-H | CC(C)CNC(=O)c1cc[c]c(S(C)(=O)=O)c1 + hydrogen atom, [H] | 478.7 |